Geometry of CNc1c(C)c(N(C)C)cc2ncnnc12, C11H15N5, calculated (isolated molecules, Å, at the energy minimum)

Rotational constants (GHz): 0.755, 0.464, 0.300

31
CNc1c(C)c(N(C)C)cc2ncnnc12
C 3.1376 1.3497 0.6855
N 1.9294 1.9441 0.1252
C 0.8545 1.1360 -0.2086
C 0.2815 0.2259 0.6578
C 0.6900 0.2211 2.1049
C -0.8378 -0.5672 0.2129
N -1.3607 -1.5103 1.1060
C -2.6708 -2.0458 0.7935
C -0.4477 -2.5761 1.5011
C -1.4288 -0.3473 -1.0156
C -0.8979 0.6278 -1.8753
N -1.4527 0.8684 -3.0852
C -0.8354 1.7755 -3.8106
N 0.2787 2.4760 -3.4913
N 0.8227 2.2462 -2.3219
C 0.2597 1.3445 -1.4995
H 3.9664 2.0246 0.4899
H 3.0636 1.2183 1.7617
H 3.3654 0.3805 0.2336
H 2.1356 2.5532 -0.6544
H 0.9259 1.2416 2.4058
H 1.5684 -0.3922 2.3116
H -0.1297 -0.1475 2.7171
H -3.3713 -1.2346 0.6123
H -2.6618 -2.7100 -0.0801
H -3.0163 -2.6203 1.6511
H -0.8170 -3.0477 2.4105
H -0.3737 -3.3394 0.7168
H 0.5459 -2.1870 1.6901
H -2.2787 -0.9132 -1.3607
H -1.2452 2.0054 -4.7842